Reaction enthalpies from bond strengths (computed, gas phase, 298.15 K, bond dissociation enthalpies in kJ/mol, ±2 kJ/mol)

CC(=N)OCC(C)C + hydrogen chloride (Cl) -> chloromethane (CCl) + CCCOC(C)=N; broken C-C in CC(=N)OCC(C)C 374.6, Cl-H in hydrogen chloride (Cl) 431.1; formed C-Cl in chloromethane (CCl) 349.7, C-H in CCCOC(C)=N 417.4; ΔH 805.7 - 767.1 = 38.6 kJ/mol